Interaction energies (computed, isolated molecules, molecules kept rigid in the shapes that they have in contact, zero with the same shapes far apart, ±0.1 kcal/mol)

NCBr and benzene, c1ccccc1, Br···C:

| distance (Å) | interaction energy (kcal/mol) |
| --- | --- |
| 3.37 | -3.0 |
| 3.57 | -4.6 |
| 3.77 | -5.0 |
| 3.97 | -4.8 |
| 4.17 | -4.3 |
| 4.47 | -3.4 |
| 4.77 | -2.7 |
| 5.27 | -1.7 |
| 5.77 | -1.1 |
| 6.77 | -0.5 |
| 7.77 | -0.2 |
| 9.77 | -0.1 |

hydronium, [OH3+] and hydrogen sulfide, S, H···S:

| distance (Å) | interaction energy (kcal/mol) |
| --- | --- |
| 1.41 | -13.2 |
| 1.61 | -27.3 |
| 1.81 | -30.3 |
| 2.01 | -28.6 |
| 2.21 | -25.1 |
| 2.51 | -19.4 |
| 2.81 | -14.4 |
| 3.31 | -8.8 |
| 3.81 | -5.6 |
| 4.81 | -2.7 |
| 5.81 | -1.4 |
| 7.81 | -0.5 |

C#C/C=C/C and acetic acid, CC(=O)O, C···H:

| distance (Å) | interaction energy (kcal/mol) |
| --- | --- |
| 1.89 | -2.6 |
| 2.09 | -5.4 |
| 2.29 | -6.1 |
| 2.49 | -5.7 |
| 2.69 | -5.0 |
| 2.99 | -3.8 |
| 3.29 | -2.8 |
| 3.79 | -1.7 |
| 4.29 | -1.0 |
| 5.29 | -0.4 |
| 6.29 | -0.2 |
| 8.29 | -0.1 |

NC(=O)C(Cl)Cl and hydrogen chloride, Cl, O···Cl:

| distance (Å) | interaction energy (kcal/mol) |
| --- | --- |
| 2.65 | -2.9 |
| 2.85 | -7.5 |
| 3.05 | -8.5 |
| 3.25 | -7.9 |
| 3.45 | -6.8 |
| 3.75 | -5.0 |
| 4.05 | -3.5 |
| 4.55 | -1.8 |
| 5.05 | -1.0 |
| 6.05 | -0.3 |
| 7.05 | -0.1 |
| 9.05 | 0.0 |

C=CN(C)CS and chlorobenzene, Clc1ccccc1, C···Cl:

| distance (Å) | interaction energy (kcal/mol) |
| --- | --- |
| 3.44 | -2.9 |
| 3.64 | -4.5 |
| 3.84 | -4.8 |
| 4.04 | -4.6 |
| 4.24 | -4.1 |
| 4.54 | -3.3 |
| 4.84 | -2.6 |
| 5.34 | -1.7 |
| 5.84 | -1.1 |
| 6.84 | -0.5 |
| 7.84 | -0.3 |
| 9.84 | -0.1 |

hydrogen fluoride, F and aniline, Nc1ccccc1, H···N:

| distance (Å) | interaction energy (kcal/mol) |
| --- | --- |
| 1.33 | -2.3 |
| 1.53 | -9.4 |
| 1.73 | -10.9 |
| 1.93 | -10.1 |
| 2.13 | -8.6 |
| 2.43 | -6.4 |
| 2.73 | -4.6 |
| 3.23 | -2.7 |
| 3.73 | -1.6 |
| 4.73 | -0.7 |
| 5.73 | -0.4 |
| 7.73 | -0.2 |